Reaction enthalpies from bond strengths, computed (gas phase, 298.15 K, bond dissociation enthalpies in kcal/mol, machine-learned potential, ±0.5 kcal/mol):

CN(C)CCCCF + Cl (hydrogen chloride) -> CN(C)C(Cl)CCCF + [H][H] (hydrogen)
Broken: C-H in CN(C)CCCCF 92.0, Cl-H in Cl (hydrogen chloride) 103.0
Formed: C-Cl in CN(C)C(Cl)CCCF 83.1, H-H in [H][H] (hydrogen) 104.1
ΔH = 195.0 - 187.2 = 7.8 kcal/mol